Electron affinities of radicals (calculated, gas phase, 298.15 K, machine-learned potential, ±0.6 kcal/mol)

{"radical": "CC(CP(C)C)OC(=O)[CH]C(F)(F)F", "anion": "CC(CP(C)C)OC(=O)[CH-]C(F)(F)F", "electron_affinity_kcal_per_mol": 65.6}